Geometry, computed (gas phase, Å, at the energy minimum)

**COC(=O)N[C@]1(CN)CC[C@H](N(C)C)[C@@H](NC#N)O1, C11H21N5O3**

Rotational constants (GHz): 0.495, 0.279, 0.242

40
COC(=O)N[C@]1(CN)CC[C@H](N(C)C)[C@@H](NC#N)O1
C 3.4488 1.1868 -3.1342
O 2.0548 1.2396 -2.8216
C 1.5847 0.1155 -2.2330
O 2.2636 -0.8510 -1.9821
N 0.2605 0.2708 -1.9634
C -0.5912 -0.7243 -1.3296
C -0.7556 -1.9383 -2.2361
N -1.5864 -2.9434 -1.5863
C -1.9152 -0.0587 -0.9794
C -1.7469 0.9594 0.1431
C -1.0380 0.3563 1.3572
N -0.9073 1.3523 2.4120
C -0.8772 0.8156 3.7634
C 0.1589 2.3183 2.2224
C 0.2639 -0.2849 0.8694
N 0.9810 -0.9790 1.9178
C 0.3027 -1.9483 2.5658
N -0.2990 -2.7304 3.1755
O 0.0062 -1.2343 -0.1505
H 4.0380 1.0782 -2.2273
H 3.6589 0.3521 -3.7971
H 3.6713 2.1286 -3.6225
H -0.1399 1.1573 -2.2118
H 0.2487 -2.2815 -2.4965
H -1.2532 -1.6030 -3.1469
H -1.7364 -3.7232 -2.2104
H -1.1050 -3.3014 -0.7713
H -2.3363 0.4076 -1.8729
H -2.5912 -0.8565 -0.6773
H -1.1789 1.8256 -0.2071
H -2.7159 1.3333 0.4684
H -1.6628 -0.4523 1.7468
H 0.0760 0.3403 4.0238
H -1.6720 0.0830 3.8880
H -1.0502 1.6324 4.4641
H 1.1599 1.8968 2.3934
H 0.1250 2.7385 1.2188
H 0.0194 3.1359 2.9286
H 0.9454 0.4800 0.4900
H 1.8906 -1.2939 1.6090

**COC(=O)N[C@]1(CN)CC[C@@H](N(C)C)[C@H](NC#N)O1, C11H21N5O3**

Rotational constants (GHz): 0.445, 0.301, 0.230

40
COC(=O)N[C@]1(CN)CC[C@@H](N(C)C)[C@H](NC#N)O1
C -0.1323 -4.6316 -1.4521
O -0.1173 -3.3770 -2.1341
C 0.2646 -2.3396 -1.3644
O 0.5671 -2.4420 -0.1971
N 0.2902 -1.1990 -2.1065
C 0.3112 0.1055 -1.5087
C 0.2454 1.1074 -2.6648
N -0.8823 0.7872 -3.5253
C 1.5513 0.3891 -0.6441
C 1.4244 0.1479 0.8701
C -0.0058 0.3588 1.4136
N -0.1202 0.9606 2.7370
C 0.5196 0.1327 3.7450
C 0.3535 2.3312 2.8143
C -0.8021 1.1067 0.3607
N -2.1264 1.4220 0.8265
C -2.9974 1.8585 -0.0917
N -3.7006 2.2915 -0.9081
O -0.9077 0.2488 -0.7600
H -0.4403 -5.3596 -2.1938
H -0.8378 -4.6065 -0.6256
H 0.8567 -4.8698 -1.0699
H -0.2280 -1.2232 -2.9752
H 1.1683 1.0374 -3.2420
H 0.1988 2.1090 -2.2231
H -0.8683 1.3520 -4.3614
H -1.7496 0.9820 -3.0391
H 2.3771 -0.1931 -1.0483
H 1.8043 1.4398 -0.8056
H 2.1030 0.8410 1.3704
H 1.7440 -0.8595 1.1120
H -0.4839 -0.6223 1.4740
H 0.1382 -0.8851 3.6750
H 1.6132 0.0981 3.6446
H 0.2836 0.5254 4.7328
H 0.1740 2.7045 3.8211
H 1.4273 2.4382 2.6051
H -0.2037 2.9609 2.1231
H -0.3236 2.0451 0.0603
H -2.4883 0.8273 1.5551